Conformers, computed (gas phase, atoms numbered as in the SMILES, hydrogens last, ±0.004 eV):

C=CC/C=C/C=C\C=C/CC#N:

conformer	shape	energy above the lowest (eV)
1	C1-C2-C3-C4 -118°; C2-C3-C4-C5 -118°; C4-C5-C6-C7 -179°; C6-C7-C8-C9 179°; C8-C9-C10-C11 -119°	0.000
2	C1-C2-C3-C4 116°; C2-C3-C4-C5 -10°; C4-C5-C6-C7 -179°; C6-C7-C8-C9 -179°; C8-C9-C10-C11 -118°	0.001
3	C1-C2-C3-C4 10°; C2-C3-C4-C5 -116°; C4-C5-C6-C7 -180°; C6-C7-C8-C9 180°; C8-C9-C10-C11 118°	0.006
4	C1-C2-C3-C4 12°; C2-C3-C4-C5 -115°; C4-C5-C6-C7 -179°; C6-C7-C8-C9 -179°; C8-C9-C10-C11 -119°	0.007
5	C1-C2-C3-C4 122°; C2-C3-C4-C5 -120°; C4-C5-C6-C7 179°; C6-C7-C8-C9 179°; C8-C9-C10-C11 123°	0.019

C=CC/C=C/C=C/C=C/CC(=O)O:

conformer	shape	energy above the lowest (eV)
1	C1-C2-C3-C4 118°; C2-C3-C4-C5 116°; C4-C5-C6-C7 179°; C6-C7-C8-C9 179°; C8-C9-C10-C11 128°	0.000
2	C1-C2-C3-C4 -118°; C2-C3-C4-C5 -118°; C4-C5-C6-C7 179°; C6-C7-C8-C9 179°; C8-C9-C10-C11 128°	0.000
3	C1-C2-C3-C4 -117°; C2-C3-C4-C5 -116°; C4-C5-C6-C7 180°; C6-C7-C8-C9 180°; C8-C9-C10-C11 116°	0.011
4	C1-C2-C3-C4 10°; C2-C3-C4-C5 -118°; C4-C5-C6-C7 179°; C6-C7-C8-C9 179°; C8-C9-C10-C11 116°	0.018
5	C1-C2-C3-C4 122°; C2-C3-C4-C5 -120°; C4-C5-C6-C7 179°; C6-C7-C8-C9 180°; C8-C9-C10-C11 129°	0.022

C=CC/C=C/C=C\C=C/CC(=O)O:

conformer	shape	energy above the lowest (eV)
1	C1-C2-C3-C4 118°; C2-C3-C4-C5 117°; C4-C5-C6-C7 -179°; C6-C7-C8-C9 180°; C8-C9-C10-C11 -164°	0.000
2	C1-C2-C3-C4 -10°; C2-C3-C4-C5 115°; C4-C5-C6-C7 179°; C6-C7-C8-C9 -180°; C8-C9-C10-C11 -165°	0.006
3	C1-C2-C3-C4 10°; C2-C3-C4-C5 -115°; C4-C5-C6-C7 -179°; C6-C7-C8-C9 178°; C8-C9-C10-C11 -157°	0.008
4	C1-C2-C3-C4 -115°; C2-C3-C4-C5 13°; C4-C5-C6-C7 180°; C6-C7-C8-C9 178°; C8-C9-C10-C11 86°	0.019
5	C1-C2-C3-C4 -120°; C2-C3-C4-C5 121°; C4-C5-C6-C7 180°; C6-C7-C8-C9 -180°; C8-C9-C10-C11 -167°	0.021

C=CC/C=C/C=C\C=C\CC(=O)O:

conformer	shape	energy above the lowest (eV)
1	C1-C2-C3-C4 -116°; C2-C3-C4-C5 -117°; C4-C5-C6-C7 -179°; C6-C7-C8-C9 179°; C8-C9-C10-C11 127°	0.000
2	C1-C2-C3-C4 -10°; C2-C3-C4-C5 116°; C4-C5-C6-C7 -180°; C6-C7-C8-C9 178°; C8-C9-C10-C11 127°	0.006
3	C1-C2-C3-C4 -119°; C2-C3-C4-C5 -116°; C4-C5-C6-C7 -180°; C6-C7-C8-C9 180°; C8-C9-C10-C11 115°	0.010
4	C1-C2-C3-C4 11°; C2-C3-C4-C5 -115°; C4-C5-C6-C7 -179°; C6-C7-C8-C9 180°; C8-C9-C10-C11 115°	0.017
5	C1-C2-C3-C4 -120°; C2-C3-C4-C5 120°; C4-C5-C6-C7 -180°; C6-C7-C8-C9 180°; C8-C9-C10-C11 116°	0.031